## Geometry, calculated (gas phase, Å, at the energy minimum)

24
C7H14O2Si
H -0.724 -0.486 -1.538
H 2.548 -2.041 0.521
Si 1.499 -0.443 2.192
H 1.097 1.045 -2.183
H 1.228 1.618 -0.523
H 1.377 -1.654 -1.486
C -1.643 -0.824 0.794
H -1.278 2.095 0.228
H -0.122 3.101 -2.102
H -1.334 1.823 -2.168
C -0.548 2.268 -1.545
O -0.740 0.128 0.420
H -2.640 -2.631 0.642
C 1.092 -1.104 -0.594
H 0.289 -0.915 2.892
H 1.449 1.023 2.047
H -1.333 -2.366 -0.639
C 0.530 1.232 -1.268
O -1.096 2.827 -0.367
C 1.751 -1.304 0.554
H 2.669 -0.786 3.027
C -0.015 -0.109 -0.793
C -1.876 -2.000 0.217
H -2.179 -0.499 1.674
SMILES: C=CO[C@H](/C=C\[SiH3])CCO